Calculated bond strengths (gas phase, 298.15 K, ±1.9 kJ/mol):

C#CCC=CP(=O)(O)O

bond	radicals formed	bond dissociation enthalpy (kJ/mol)
C-H	C#C[CH]C=CP(=O)(O)O + [H]	332
C-C	C#C[CH2] + [CH]=CP(=O)(O)O	379
C-P	[CH]=CCC#C + O=[P](O)O	434
C-H	C#CC[C]=CP(=O)(O)O + [H]	458
C-H	C#CCC=[C]P(=O)(O)O + [H]	460
C-C	[C]#C + [CH2]C=CP(=O)(O)O	462
O-H	C#CCC=CP([O])(=O)O + [H]	480
O-P	C#CCC=C[P](=O)O + [OH]	504
C-H	[C]#CCC=CP(=O)(O)O + [H]	559

C=CCNCBr

bond	radicals formed	bond dissociation enthalpy (kJ/mol)
C-Br	[CH2]NCC=C + [Br]	290
C-N	[CH2]C=C + [NH]CBr	308
C-H	C=C[CH]NCBr + [H]	339
C-N	C=CC[NH] + [CH2]Br	372
C-C	[CH]=C + [CH2]NCBr	397
C-H	C=CCN[CH]Br + [H]	411
N-H	C=CC[N]CBr + [H]	423
C-H	C=[C]CNCBr + [H]	457
C-H	[CH]=CCNCBr + [H]	468